# Calculated reaction energies (isolated molecules, 298.15 K, ±0.03 eV)

reaction: heat of reaction (eV); ΔG (eV)
ClC1C2C=CC=CC12 + water (O) ⇌ OC1C=CC2C(Cl)C2C1: -0.141; 0.348
ClC1C2C=CC=CC12 + chlorine (ClCl) ⇌ ClC1(Cl)C2C=CC=CC21 + hydrogen chloride (Cl): -1.097; -1.059
ClC1C2C=CC=CC12 + water (O) ⇌ OC1CC=CC2C(Cl)C12: -0.199; 0.297
ClC1C2C=CC=CC12 + hydrogen ([H][H]) ⇌ ClCC1C=CC=CC1: -1.374; -1.034
ClCC1C2C=CC=CC21 + water (O) ⇌ OC1C=CC2C(CCl)C2C1: -0.110; 0.376
ClCC1C2C=CC=CC21 + ethylene (C=C) ⇌ ClCC1C2C3C=CC(CC3)C12: -1.126; -0.520
ClCC1C2C=CC=CC21 + methane (C) ⇌ CC1C2C=CC=CC12 + chloromethane (CCl): 0.199; 0.149
ClCC1C2C=CC=CC21 + hydrogen bromide (Br) ⇌ ClCC1C2C=CCC(Br)C21: -0.357; 0.107